Calculated bonds broken and formed (isolated molecules, 298.15 K, bond dissociation enthalpies in kJ/mol, from a machine-learned potential, ±2 kJ/mol)

CS(=O)(=O)c1ccncc1[N+](=O)[O-] + C (methane) -> Cc1cnccc1S(C)(=O)=O + O=[NH+][O-]; broken C-N in CS(=O)(=O)c1ccncc1[N+](=O)[O-] 278.3, C-H in C (methane) 438.0; formed C-C in Cc1cnccc1S(C)(=O)=O 439.4, N-H in O=[NH+][O-] 294.5; ΔH 716.3 - 733.9 = -17.6 kJ/mol

Fc1ccc(Cl)s1 + C (methane) -> Cc1ccc(F)s1 + Cl (hydrogen chloride); broken C-Cl in Fc1ccc(Cl)s1 408.0, C-H in C (methane) 438.0; formed C-C in Cc1ccc(F)s1 454.4, Cl-H in Cl (hydrogen chloride) 431.1; ΔH 846.0 - 885.5 = -39.5 kJ/mol

CC(=O)Cc1ccc(CO)s1 + C (methane) -> CCO (ethanol) + CC(=O)Cc1cccs1 (2-(2-oxopropyl)thiophene); broken C-C in CC(=O)Cc1ccc(CO)s1 435.2, C-H in C (methane) 438.0; formed C-C in CCO (ethanol) 363.9, C-H in CC(=O)Cc1cccs1 (2-(2-oxopropyl)thiophene) 492.5; ΔH 873.2 - 856.4 = 16.8 kJ/mol

C=CCCC(CC=O)C(C)(C)C + Br (hydrogen bromide) -> CC(C)(C)C(Br)CC=O + C=CCC (1-butene); broken C-C in C=CCCC(CC=O)C(C)(C)C 358.1, Br-H in Br (hydrogen bromide) 364.7; formed C-Br in CC(C)(C)C(Br)CC=O 292.3, C-H in C=CCC (1-butene) 425.1; ΔH 722.8 - 717.4 = 5.4 kJ/mol